Distorted molecules, calculated positions (Å), relaxed positions (Å), forces (kJ/mol/Å, ±0.9) and work on the way back, half of force times distance (kJ/mol). Atoms in the order of the SMILES, hydrogens last

NCC(=O)CCC(=O)Br:

atom x y z x0 y0 z0 Fx Fy Fz work
N1 -2.455 -1.382 1.168 -2.398 -1.443 1.210 1102.6 -1063.0 1018.2 85.2
C2 -1.095 -0.678 1.323 -1.147 -0.742 1.376 -510.1 -158.0 263.6 25.3
C3 -0.372 -0.772 0.152 -0.284 -0.614 0.136 383.7 372.5 -603.7 51.1
O4 -0.735 -1.059 -1.020 -0.642 -1.026 -0.943 83.7 -5.5 362.0 17.7
C5 1.044 0.104 0.309 1.069 0.048 0.320 -161.3 -323.3 -498.7 4.3
C6 1.649 0.578 -1.068 1.596 0.620 -0.982 -632.3 20.7 307.5 30.4
C7 0.653 1.708 -1.426 0.742 1.769 -1.443 -171.0 358.7 -43.1 3.7
O8 -0.289 2.363 -0.918 -0.194 2.231 -0.887 413.9 -386.8 -157.4 42.7
Br9 1.428 2.539 -3.158 1.351 2.506 -3.150 -45.3 -30.3 49.7 2.4
H10 -2.906 -0.976 0.614 -2.946 -0.985 0.495 -835.4 738.3 -1067.9 76.9
H11 -2.184 -2.451 0.743 -2.222 -2.374 0.856 -127.2 396.9 135.0 25.3
H12 -1.270 0.330 1.711 -1.337 0.273 1.736 -5.7 37.1 -98.9 -2.1
H13 -0.588 -1.022 2.202 -0.550 -1.223 2.156 51.7 -100.6 29.3 10.4
H14 1.100 0.785 1.013 1.001 0.815 1.092 -79.2 363.7 310.2 21.6
H15 1.730 -0.549 0.638 1.756 -0.717 0.691 243.0 -292.6 123.9 31.0
H16 1.640 -0.254 -1.690 1.588 -0.127 -1.774 -37.8 -95.4 -161.5 1.7
H17 2.579 0.929 -0.974 2.618 0.987 -0.889 327.0 167.4 31.8 12.6

Sum of the work: 440.5 kJ/mol. Energy above the relaxed shape: 423.7 kJ/mol

c1ccc([C@@H]2N[C@H]2C2CC2)cc1:

atom x y z x0 y0 z0 Fx Fy Fz work
C1 -1.028 3.107 2.134 -1.033 3.107 2.099 -137.0 -127.9 -186.9 3.6
C2 0.270 2.852 1.674 0.288 2.901 1.719 -54.8 337.5 227.7 12.9
C3 0.555 1.957 0.725 0.598 1.915 0.789 432.3 123.4 92.8 9.7
C4 -0.367 1.184 0.275 -0.405 1.125 0.231 -484.5 -514.8 -405.9 33.3
C5 -0.060 0.025 -0.733 -0.050 0.050 -0.729 -196.1 107.3 249.5 0.9
N6 -1.183 -0.541 -1.479 -1.145 -0.532 -1.526 76.9 -44.1 -278.5 7.8
C7 -0.525 -1.379 -0.488 -0.482 -1.351 -0.502 304.1 78.7 -238.8 9.3
C8 0.431 -2.475 -0.912 0.350 -2.524 -0.886 -509.7 -291.5 77.0 28.8
C9 1.567 -2.411 -1.796 1.546 -2.382 -1.785 29.8 -38.4 47.2 -0.6
C10 1.729 -2.687 -0.328 1.736 -2.681 -0.323 158.6 190.3 142.6 1.5
C11 -1.711 1.353 0.576 -1.730 1.342 0.610 -105.8 305.1 292.8 4.3
C12 -2.120 2.418 1.540 -2.040 2.327 1.540 632.9 -268.2 -233.5 37.5
H13 -1.311 3.871 2.799 -1.277 3.875 2.820 38.3 80.6 93.0 1.8
H14 1.018 3.552 2.037 1.075 3.509 2.143 21.1 -36.1 4.6 1.6
H15 1.578 1.803 0.429 1.629 1.758 0.492 29.2 9.3 -13.8 0.1
H16 0.860 0.187 -1.174 0.901 0.190 -1.227 164.9 -8.0 -113.4 6.4
H17 -0.837 -0.826 -2.475 -0.776 -0.800 -2.433 -77.2 64.1 221.6 3.1
H18 -1.118 -1.558 0.321 -1.110 -1.507 0.369 -128.6 -55.2 212.1 3.2
H19 -0.180 -3.456 -1.005 -0.214 -3.439 -1.008 96.5 149.2 0.8 -0.4
H20 1.784 -1.468 -2.134 1.820 -1.399 -2.136 92.9 189.9 -85.2 8.3
H21 1.713 -3.211 -2.463 1.729 -3.176 -2.492 16.0 -63.5 -66.6 0.0
H22 2.074 -3.625 0.007 2.069 -3.668 -0.042 5.7 -94.8 11.2 1.7
H23 2.066 -1.859 0.340 2.098 -1.877 0.300 -4.7 -61.7 -83.0 2.1
H24 -2.491 0.762 0.186 -2.507 0.745 0.154 -39.4 -73.7 -64.0 2.0
H25 -3.037 2.493 1.917 -3.071 2.490 1.824 -361.6 42.3 96.6 1.6

Sum of the work: 180.5 kJ/mol. Energy above the relaxed shape: 179.4 kJ/mol